**Reaction enthalpies from bond strengths (computed, isolated molecules, 298.15 K, bond dissociation enthalpies in kJ/mol, machine-learned potential, ±2 kJ/mol)**

CC#CCN(C=O)CS + water, O → formic acid, O=CO + CC#CCNCS; broken C-N in CC#CCN(C=O)CS 395, O-H in water, O 496; formed C-O in formic acid, O=CO 457, N-H in CC#CCNCS 400; ΔH 891 - 857 = 34 kJ/mol

CC(=O)CN(C)C=O + hydrogen fluoride, F → CC(=O)CN(C=O)CF + hydrogen, [H][H]; broken C-H in CC(=O)CN(C)C=O 395, F-H in hydrogen fluoride, F 570; formed C-F in CC(=O)CN(C=O)CF 461, H-H in hydrogen, [H][H] 435; ΔH 965 - 896 = 69 kJ/mol